Geometry, computed (gas phase, Å, at the energy minimum)

20
C7H9NO3
C 2.289 -0.992 -2.654
C 0.764 0.292 0.312
C 1.275 -0.342 -2.090
H 0.710 1.298 -0.104
C -0.484 0.017 1.132
O -2.631 -0.714 0.208
H 2.698 -1.887 -2.204
H 1.688 0.209 0.875
H 0.862 0.552 -2.544
N -2.291 1.142 2.300
C 0.668 -0.752 -0.796
H 2.738 -0.647 -3.573
C -1.005 1.231 1.892
H 1.081 -1.710 -0.473
H -2.687 1.958 2.732
C -1.442 -0.573 0.108
H -0.308 -0.770 1.871
O -0.761 -0.950 -0.986
O -0.268 2.164 2.144
H -2.894 0.473 1.849

Structure: C=C[C@H]1C[C@@H](C(N)=O)C(=O)O1

19
C7H10O2
H 2.645 0.441 1.011
C 1.937 -0.359 0.823
C -0.727 0.346 -0.688
H -2.724 1.147 -0.558
C -0.119 1.069 0.505
H -0.910 1.517 1.109
H -2.364 0.344 -2.085
H 0.520 0.088 2.353
O -0.316 -1.212 1.031
H 1.641 -2.290 0.041
H 0.595 1.844 0.234
C -1.026 -1.027 -0.114
H 0.039 0.187 -1.452
C 0.536 -0.082 1.278
C -1.952 0.987 -1.311
O -1.761 -1.864 -0.548
H -1.700 1.950 -1.753
C 2.331 -1.478 0.220
H 3.356 -1.605 -0.095

Structure: C=C[C@H]1C[C@H](C)C(=O)O1

23
C9H12O2
H 1.206 -1.908 0.563
H -3.893 -0.743 -2.365
H -1.279 -0.827 1.108
H -0.997 -1.891 -0.279
O 0.675 0.798 -2.559
H 0.774 -0.342 2.519
C 1.206 -0.028 1.577
C 0.420 0.252 -1.526
H 1.316 1.870 0.413
C 2.589 0.545 1.639
H 3.080 0.582 2.598
H 3.230 0.362 0.790
C 1.410 1.451 1.404
C -0.920 0.191 -0.806
C 0.794 -0.909 0.427
C -2.064 0.097 -1.765
O 1.355 -0.415 -0.806
C -3.096 -0.734 -1.637
H -3.178 -1.423 -0.807
H -0.992 1.144 -0.269
H 1.092 2.098 2.206
C -0.717 -0.945 0.184
H -2.011 0.775 -2.608

Structure: C=C[C@H]1C[C@H](C2CC2)OC1=O

23
C9H12O2
C -1.899 -0.815 -0.074
H 0.188 2.226 -0.476
H 0.118 -3.257 -3.287
H 0.032 0.146 1.765
O -1.571 0.367 0.497
H 2.004 1.579 1.948
H -0.037 3.850 1.404
C -0.144 0.444 0.726
H 1.418 -0.946 0.107
C 0.248 -2.622 -2.423
H 1.194 -2.107 -2.325
O -3.026 -1.121 -0.330
C 0.454 -0.578 -0.235
H -0.566 -2.288 0.582
C 0.190 2.827 1.655
C -0.724 -2.490 -1.523
C -0.635 -1.637 -0.298
H 0.582 -0.119 -1.217
H -0.256 2.470 2.571
C 1.543 2.291 1.280
H -1.662 -3.016 -1.649
C 0.319 1.846 0.528
H 2.232 2.950 0.775

Structure: C=C[C@H]1C[C@@H](C2CC2)OC1=O

18
C7H8O3
C -0.520 0.994 -0.596
C -0.192 -1.007 0.627
H -1.318 1.673 -0.892
C -0.858 -2.083 1.451
O -0.183 1.335 0.761
H 0.474 0.966 -2.543
H 2.092 1.718 -0.048
C 0.667 1.161 -1.494
C 0.100 0.223 1.475
H -0.843 -0.990 -1.466
H -0.351 -2.329 2.396
H 2.701 1.586 -1.790
O -1.874 -2.635 1.112
C -1.004 -0.461 -0.531
H -2.064 -0.510 -0.285
O 0.503 0.253 2.600
H 0.782 -1.395 0.311
C 1.887 1.502 -1.086

Structure: C=C[C@H]1C[C@H](C=O)C(=O)O1

18
C7H8O3
H -0.337 0.458 -1.904
C -1.008 0.232 1.314
H 2.986 -1.298 0.381
C 1.706 0.226 -0.282
C 0.575 1.180 -0.047
C 2.179 -0.624 0.625
O 0.076 1.038 1.296
H 0.920 2.208 -0.139
H 1.775 -0.659 1.627
O -0.777 -1.919 -1.456
H -1.181 1.824 -1.145
C -1.271 -1.521 -0.433
H -2.533 0.136 -0.150
C -1.458 -0.048 -0.112
H 2.127 0.254 -1.281
O -1.501 -0.180 2.323
C -0.633 0.904 -0.957
H -1.644 -2.212 0.339

Structure: C=C[C@H]1C[C@@H](C=O)C(=O)O1